Electron affinities of radicals, calculated (isolated molecules, 298.15 K, ±0.02 eV)

radical: anion; electron affinity (eV)
- COC(=O)C1=CC(C(C)C)=N[N]1: COC(=O)c1cc(C(C)C)n[n-]1; 3.369